Computed proton affinities (gas phase, 298.15 K, ±0.5 kcal/mol)

NC(=O)C1CCNC(=O)C1:

{"ion_formed": "NC(=O)C1CCNC(=[OH+])C1", "atom": "O", "proton_affinity_kcal_per_mol": 221.9}
{"ion_formed": "NC(=[OH+])C1CCNC(=O)C1", "atom": "O", "proton_affinity_kcal_per_mol": 212.2}

NC(=O)N1CCC(Br)CC1=O:

{"ion_formed": "NC(=[OH+])N1CCC(Br)CC1=O", "atom": "O", "proton_affinity_kcal_per_mol": 213.7}
{"ion_formed": "NC(=O)N1CCC(Br)CC1=[OH+]", "atom": "O", "proton_affinity_kcal_per_mol": 213.0}

NC(=O)N1CCC(C(F)(F)F)CC1=O:

{"ion_formed": "NC(=[OH+])N1CCC(C(F)(F)F)CC1=O", "atom": "O", "proton_affinity_kcal_per_mol": 211.2}
{"ion_formed": "NC(=O)N1CCC(C(F)(F)F)CC1=[OH+]", "atom": "O", "proton_affinity_kcal_per_mol": 210.5}

NC(=O)N1CCC(Cc2ccccc2)CC1=O:

{"ion_formed": "NC(=[OH+])N1CCC(Cc2ccccc2)CC1=O", "atom": "O", "proton_affinity_kcal_per_mol": 217.6}
{"ion_formed": "NC(=O)N1CCC(Cc2ccccc2)CC1=[OH+]", "atom": "O", "proton_affinity_kcal_per_mol": 217.5}

NC(=O)N1CCC(S)CC1=O:

{"ion_formed": "NC(=[OH+])N1CCC(S)CC1=O", "atom": "O", "proton_affinity_kcal_per_mol": 214.7}
{"ion_formed": "NC(=O)N1CCC(S)CC1=[OH+]", "atom": "O", "proton_affinity_kcal_per_mol": 214.3}
{"ion_formed": "NC(=O)N1CCC([SH2+])CC1=O", "atom": "S", "proton_affinity_kcal_per_mol": 184.9}

NC1CCN(C2CC2)C(=O)C1:

{"ion_formed": "NC1CCN(C2CC2)C(=[OH+])C1", "atom": "O", "proton_affinity_kcal_per_mol": 226.7}
{"ion_formed": "[NH3+]C1CCN(C2CC2)C(=O)C1", "atom": "N", "proton_affinity_kcal_per_mol": 217.8}

NC1CCN(CO)C(=O)C1:

{"ion_formed": "[NH3+]C1CCN(CO)C(=O)C1", "atom": "N", "proton_affinity_kcal_per_mol": 221.2}
{"ion_formed": "NC1CCN(CO)C(=[OH+])C1", "atom": "O", "proton_affinity_kcal_per_mol": 217.0}

NC1CCN(Cc2ccccc2)C(=O)C1:

{"ion_formed": "[NH3+]C1CCN(Cc2ccccc2)C(=O)C1", "atom": "N", "proton_affinity_kcal_per_mol": 223.9}
{"ion_formed": "NC1CCN(Cc2ccccc2)C(=[OH+])C1", "atom": "O", "proton_affinity_kcal_per_mol": 223.4}

NC1CCN(O)C(=O)C1:

{"ion_formed": "NC1CCN(O)C(=[OH+])C1", "atom": "O", "proton_affinity_kcal_per_mol": 214.6}
{"ion_formed": "[NH3+]C1CCN(O)C(=O)C1", "atom": "N", "proton_affinity_kcal_per_mol": 211.6}

NCC1CCN(Br)C(=O)C1:

{"ion_formed": "[NH3+]CC1CCN(Br)C(=O)C1", "atom": "N", "proton_affinity_kcal_per_mol": 221.1}
{"ion_formed": "NCC1CCN(Br)C(=[OH+])C1", "atom": "O", "proton_affinity_kcal_per_mol": 218.5}

NCC1CCN(C(=O)O)C(=O)C1:

{"ion_formed": "NCC1CCN(C(=O)O)C(=[OH+])C1", "atom": "O", "proton_affinity_kcal_per_mol": 213.6}
{"ion_formed": "[NH3+]CC1CCN(C(=O)O)C(=O)C1", "atom": "N", "proton_affinity_kcal_per_mol": 213.5}
{"ion_formed": "NCC1CCN(C(O)=[OH+])C(=O)C1", "atom": "O", "proton_affinity_kcal_per_mol": 211.7}

NCC1CCN(C2CC2)C(=O)C1:

{"ion_formed": "NCC1CCN(C2CC2)C(=[OH+])C1", "atom": "O", "proton_affinity_kcal_per_mol": 226.9}
{"ion_formed": "[NH3+]CC1CCN(C2CC2)C(=O)C1", "atom": "N", "proton_affinity_kcal_per_mol": 226.8}